Computed positions (Å), relaxed molecules. Atoms in no particular order

atom x y z
C1 1.361 1.076 1.885
H2 0.335 1.460 0.022
H3 -1.354 0.920 1.817
O4 2.181 0.059 -0.708
H5 0.934 1.948 2.380
H6 -0.802 -0.759 1.788
H7 -0.671 -1.760 -1.076
H8 1.523 -0.850 -2.448
O9 1.049 -0.463 0.032
C10 -1.697 -1.733 -0.725
C11 1.743 0.141 -2.054
H12 2.583 0.575 -2.592
C13 0.481 0.643 0.732
O14 -1.787 0.830 -1.153
H15 1.461 0.271 2.612
H16 -1.868 -2.458 0.066
S17 -2.056 -0.120 -0.110
C18 -0.876 0.158 1.202
H19 2.348 1.337 1.512
H20 0.865 0.782 -2.144
H21 -2.400 -1.892 -1.540
O22 -3.352 -0.165 0.502

SMILES: COO[C@H](C)CS(C)(=O)=O

---

atom x y z
F1 -4.000 1.621 1.544
F2 3.777 -0.085 -3.241
C3 0.132 -0.299 -0.329
C4 3.377 -0.976 -2.292
H5 -1.076 -2.061 -0.520
H6 1.070 1.602 0.051
C7 -2.983 1.117 2.258
H8 0.903 -1.721 -1.771
H9 -2.852 -1.254 0.993
C10 -0.775 1.423 1.107
F11 -3.492 0.136 3.013
C12 -0.992 -1.085 -0.064
C13 1.174 -0.832 -1.212
F14 4.501 -1.344 -1.617
F15 -2.569 2.083 3.084
C16 -1.880 0.619 1.374
H17 -0.698 2.400 1.562
H18 2.769 0.524 -0.826
C19 2.407 -0.342 -1.365
C20 0.222 0.966 0.261
C21 -1.992 -0.635 0.785
H22 2.981 -1.856 -2.797

SMILES: FC(F)/C=C/c1ccc(C(F)(F)F)cc1

---

atom x y z
H1 1.654 -0.522 0.500
H2 -2.243 -2.122 -0.246
C3 0.374 2.351 -0.349
H4 1.336 2.133 0.127
H5 -1.783 0.913 1.815
N6 1.564 -6.142 0.824
H7 -0.729 4.188 -2.043
Si8 0.581 3.853 -1.442
C9 0.987 -1.369 0.410
C10 -0.674 2.501 0.763
C11 -1.197 -2.268 -0.009
C12 -0.100 1.095 -1.106
C13 -0.898 0.236 -0.079
H14 -1.606 2.899 0.348
H15 1.060 5.014 -0.662
C16 1.487 -2.646 0.596
C17 -0.880 1.063 1.226
C18 -0.363 -1.158 0.105
H19 -0.030 0.758 1.839
C20 -0.712 -3.555 0.176
H21 2.531 -2.802 0.829
H22 -1.367 -4.409 0.086
C23 0.635 -3.748 0.479
H24 -0.765 1.368 -1.929
H25 1.544 3.582 -2.529
H26 -0.356 3.167 1.564
H27 -1.929 0.152 -0.421
H28 0.731 0.542 -1.542
C29 1.148 -5.073 0.670

SMILES: N#Cc1ccc([C@H]2CC[C@H]([SiH3])C2)cc1

---

atom x y z
H1 1.168 -2.398 -1.687
C2 0.056 -1.953 2.892
N3 1.353 -2.049 3.190
H4 -0.162 1.173 -3.130
H5 -0.600 -2.650 3.396
C6 0.125 -2.137 -1.671
H7 0.137 4.220 -0.325
C8 0.242 0.408 -1.090
H9 -1.528 -1.013 1.787
C10 -0.356 3.247 -0.346
C11 -2.098 -2.225 -1.745
H12 1.324 0.240 -1.125
C13 0.361 2.273 0.581
H14 -0.986 -4.054 -2.098
C15 -0.465 -1.031 1.992
H16 -1.377 3.419 0.009
H17 -1.223 0.848 0.401
C18 -0.131 0.847 0.341
H19 0.205 2.551 1.624
H20 -3.152 -2.415 -1.818
H21 3.222 -1.278 2.817
C22 2.170 -1.193 2.569
C23 -0.381 -0.902 -1.428
H24 1.436 2.322 0.393
H25 -0.680 3.438 -2.534
C26 0.389 -0.140 1.349
C27 -0.998 -3.002 -1.880
C28 -0.122 1.477 -2.091
C29 1.746 -0.238 1.656
C30 -0.402 2.737 -1.757
O31 -1.744 -0.939 -1.468
H32 2.473 0.418 1.196

SMILES: C1=C[C@H](c2ccco2)[C@@H](c2ccncc2)CC1

---

atom x y z
H1 -3.775 -0.126 1.017
H2 -2.522 1.973 0.721
H3 -4.113 -2.156 2.426
C4 1.709 0.307 -2.553
O5 -1.208 1.059 -0.485
H6 -0.112 -0.681 -2.147
C7 -1.782 0.234 1.725
H8 1.902 0.842 -0.191
H9 -0.307 0.937 -2.786
H10 0.165 0.325 2.606
O11 2.235 1.495 -2.968
H12 4.803 -0.502 -3.278
N13 0.982 1.051 0.184
F14 -2.347 -3.108 4.044
H15 -0.830 2.106 1.260
C16 3.534 1.260 -3.296
C17 2.654 -0.665 -2.610
C18 -2.985 -0.469 1.673
C19 -1.585 1.438 0.853
C20 -0.772 -0.212 2.578
H21 4.088 2.108 -3.651
C22 -2.162 -2.014 3.284
C23 3.848 -0.042 -3.098
C24 0.296 0.329 -2.112
H25 -0.187 -1.701 4.033
C26 -3.187 -1.602 2.452
C27 0.103 0.848 -0.704
H28 2.514 -1.697 -2.343
C29 -0.957 -1.342 3.367

SMILES: N=C(Cc1ccco1)OCc1ccc(F)cc1

---

atom x y z
C1 0.158 1.157 0.286
O2 1.593 -2.725 -0.890
H3 -0.886 -1.999 -0.577
H4 1.223 1.013 0.413
O5 -0.204 2.011 -0.811
C6 -0.408 2.475 0.537
H7 -1.445 2.553 0.832
C8 1.149 -1.758 -0.066
H9 0.247 3.283 0.833
H10 -1.996 0.779 -0.723
C11 -0.692 -0.088 0.382
O12 1.751 -1.420 0.921
H13 2.427 -3.038 -0.517
O14 -2.033 0.203 0.049
C15 -0.160 -1.188 -0.531
H16 -0.037 -0.817 -1.550
H17 -0.688 -0.443 1.412

SMILES: O=C(O)C[C@H](O)[C@@H]1CO1

---

atom x y z
H1 0.610 2.340 -4.911
H2 1.861 -1.507 -3.464
C3 1.307 0.390 -4.331
C4 -0.855 0.697 2.211
H5 -1.662 1.070 4.543
C6 0.669 -0.335 -2.135
H7 1.824 0.207 -5.261
C8 -0.618 -0.733 4.215
C9 0.626 1.589 -4.134
H10 -1.468 -0.049 6.002
C11 -0.036 1.811 -2.935
H12 0.844 -0.098 0.461
O13 -0.794 -1.680 2.072
C14 -0.422 -1.808 0.762
H15 -0.863 -2.681 0.307
C16 -1.285 0.144 4.957
C17 -0.026 0.849 -1.926
C18 -0.291 -0.553 2.762
H19 -0.564 1.024 -1.005
C20 0.391 -1.002 0.081
H21 -0.248 -1.660 4.632
H22 -0.574 2.734 -2.774
O23 0.732 -1.346 -1.204
N24 -1.290 1.676 1.777
C25 1.334 -0.573 -3.334
H26 0.796 -0.508 2.632

SMILES: C=C[C@H](C#N)O/C=C/Oc1ccccc1

---

atom x y z
C1 -1.539 -0.815 0.515
H2 1.890 2.798 0.071
C3 -2.536 -1.682 0.750
H4 -0.480 -2.087 -0.860
H5 -4.632 -1.489 1.127
H6 2.926 2.358 -2.202
C7 1.830 1.844 -0.435
C8 -0.443 -1.114 -0.384
H9 -2.514 -2.644 0.247
H10 1.333 -0.695 -1.380
C11 0.602 -0.310 -0.682
H12 0.112 1.364 0.606
C13 0.822 1.012 -0.131
H14 -3.616 -0.431 2.111
C15 -3.686 -1.420 1.664
C16 2.917 1.576 -1.440
H17 2.773 0.629 -1.953
H18 -1.558 0.146 1.016
C19 4.241 1.561 -0.810
H20 -3.721 -2.157 2.467
N21 5.279 1.557 -0.301

SMILES: C/C=C/C=C\C=C/CC#N